Conformers of FC(F)(F)O[C@@H]1CC[C@@H]2Sc3c[nH]nc3[C@H]2C1 (computed, isolated molecules, atoms numbered as in the SMILES, hydrogens last, ±0.004 eV)

{"conformer": "1", "shape": "F1-C2-O5-C6 62°; C2-O5-C6-C7 -133°; O5 on C6 axial; S10 on C9 equatorial; C15 on C16 equatorial", "delta_e_ev": 0.000}
{"conformer": "2", "shape": "F1-C2-O5-C6 -40°; C2-O5-C6-C7 -65°; O5 on C6 axial; S10 on C9 equatorial; C15 on C16 equatorial", "delta_e_ev": 0.031}
{"conformer": "3", "shape": "F1-C2-O5-C6 -80°; C2-O5-C6-C7 -172°; O5 on C6 axial; S10 on C9 equatorial; C15 on C16 equatorial", "delta_e_ev": 0.033}
{"conformer": "4", "shape": "F1-C2-O5-C6 58°; C2-O5-C6-C7 -101°", "delta_e_ev": 0.232}
{"conformer": "5", "shape": "F1-C2-O5-C6 -55°; C2-O5-C6-C7 -145°", "delta_e_ev": 0.238}